# Bond strengths of CCC1COC(NC(C)=O)C1, calculated (gas phase, 298.15 K, machine-learned potential, ±0.5 kcal/mol)

bond: radicals formed, bond dissociation enthalpy (kcal/mol)
C-C: [CH2]C + CC(=O)NC1C[CH]CO1, 87.7
C-C: CCC1COC(N[C]=O)C1 + [CH3], 88.0
C-C: [CH3] + [CH2]C1COC(NC(C)=O)C1, 89.4
C-H: CCC1CO[C](NC(C)=O)C1 + [H], 92.9
C-N: CCC1C[CH]OC1 + CC([NH])=O, 94.6
C-H: CCC1[CH]OC(NC(C)=O)C1 + [H], 94.8
C-N: CCC1COC([NH])C1 + C[C]=O, 95.6
C-H: CC[C]1COC(NC(C)=O)C1 + [H], 97.4
C-H: [CH2]C(=O)NC1CC(CC)CO1 + [H], 98.4
C-H: C[CH]C1COC(NC(C)=O)C1 + [H], 98.7
C-H: CCC1[CH]C(NC(C)=O)OC1 + [H], 99.2
C-H: [CH2]CC1COC(NC(C)=O)C1 + [H], 101.4
N-H: CCC1COC([N]C(C)=O)C1 + [H], 107.0